# Computed bonds broken and formed (isolated molecules, 298.15 K, bond dissociation enthalpies in kcal/mol, from a machine-learned potential, ±0.6 kcal/mol)

CC(Cc1ccccc1)c1ccccc1 + [H][H] → c1ccccc1 + CCCc1ccccc1
Broken: C-C in CC(Cc1ccccc1)c1ccccc1 102.2, H-H in [H][H] 104.1
Formed: C-H in c1ccccc1 112.6, C-H in CCCc1ccccc1 99.1
ΔH = 206.3 - 211.7 = -5.4 kcal/mol

CC(=O)c1cccc(NC(=O)CC(C)C)c1 + N → CC(C)N + CC(=O)Nc1cccc(C(C)=O)c1
Broken: C-C in CC(=O)c1cccc(NC(=O)CC(C)C)c1 84.6, N-H in N 107.2
Formed: C-N in CC(C)N 85.9, C-H in CC(=O)Nc1cccc(C(C)=O)c1 98.0
ΔH = 191.8 - 183.9 = 7.9 kcal/mol

CSC1CC(C2CC2)OC1=O + CCl → CSC1CC(C)OC1=O + ClC1CC1
Broken: C-C in CSC1CC(C2CC2)OC1=O 99.6, C-Cl in CCl 83.6
Formed: C-C in CSC1CC(C)OC1=O 90.9, C-Cl in ClC1CC1 91.7
ΔH = 183.2 - 182.6 = 0.6 kcal/mol